Calculated vibrations (isolated molecules, harmonic)

CC(C)(C)c1ccc2cc(C(C)(C)C)oc2c1, C16H22O:

Vibrational wavenumbers, cm⁻¹: 35, 41, 72, 110, 112, 204, 207, 226, 234, 237, 264, 273, 278, 288, 302, 331, 332, 336, 351, 360, 393, 399, 452, 464, 464, 503, 541, 566, 643, 665, 705, 712, 764, 808, 811, 838, 846, 868, 885, 941, 945, 949, 955, 959, 960, 967, 968, 970, 1048, 1051, 1054, 1054, 1103, 1121, 1152, 1204, 1230, 1245, 1246, 1247, 1264, 1270, 1316, 1325, 1341, 1377, 1398, 1399, 1400, 1402, 1428, 1429, 1460, 1484, 1487, 1490, 1495, 1495, 1496, 1508, 1509, 1509, 1513, 1522, 1527, 1533, 1619, 1640, 1669, 3028, 3028, 3032, 3032, 3033, 3036, 3102, 3103, 3108, 3110, 3110, 3110, 3113, 3115, 3116, 3117, 3123, 3126, 3180, 3197, 3222, 3263
Zero-point energy: 897 kJ/mol
Entropy at 298.15 K (vibrations below 60 cm^-1 counted as 60): 539.4 J/(mol K)
Rotational constants (GHz): 1.250, 0.218, 0.202

CC(C)(C)c1ccc2cc(C=O)oc2c1, C13H14O2:

Vibrational wavenumbers, cm⁻¹: 43, 66, 122, 122, 174, 209, 223, 261, 266, 273, 291, 337, 338, 361, 384, 417, 456, 463, 480, 552, 617, 619, 668, 710, 750, 766, 825, 837, 860, 862, 886, 946, 949, 957, 962, 976, 985, 1006, 1048, 1054, 1102, 1150, 1159, 1218, 1240, 1246, 1257, 1281, 1320, 1336, 1381, 1401, 1402, 1425, 1431, 1455, 1488, 1491, 1495, 1510, 1514, 1521, 1533, 1598, 1627, 1668, 1745, 2972, 3030, 3030, 3035, 3105, 3106, 3110, 3113, 3117, 3119, 3187, 3203, 3227, 3268
Zero-point energy: 626 kJ/mol
Entropy at 298.15 K (vibrations below 60 cm^-1 counted as 60): 477.3 J/(mol K)
Rotational constants (GHz): 1.817, 0.288, 0.263

CC(C)(C)c1ccc2cc(CN)oc2c1, C13H17NO:

Vibrational wavenumbers, cm⁻¹: 40, 61, 76, 113, 157, 208, 228, 246, 265, 271, 277, 313, 335, 339, 354, 386, 427, 436, 462, 497, 510, 574, 654, 666, 709, 725, 764, 809, 836, 840, 855, 881, 885, 912, 946, 947, 956, 961, 970, 980, 1048, 1054, 1102, 1104, 1143, 1153, 1174, 1215, 1241, 1246, 1262, 1305, 1323, 1334, 1364, 1383, 1397, 1400, 1401, 1430, 1463, 1484, 1487, 1490, 1495, 1509, 1513, 1522, 1533, 1621, 1645, 1669, 1670, 3028, 3028, 3033, 3060, 3102, 3104, 3110, 3110, 3112, 3115, 3118, 3181, 3198, 3223, 3253, 3499, 3583
Zero-point energy: 723 kJ/mol
Entropy at 298.15 K (vibrations below 60 cm^-1 counted as 60): 492.6 J/(mol K)
Rotational constants (GHz): 1.535, 0.296, 0.267

CC(C)(C)c1ccc2cc(CO)oc2c1, C13H16O2:

Vibrational wavenumbers, cm⁻¹: 40, 59, 77, 110, 161, 206, 229, 264, 265, 271, 281, 310, 336, 340, 354, 390, 426, 436, 462, 497, 513, 577, 653, 666, 711, 739, 765, 813, 839, 845, 860, 885, 925, 946, 956, 961, 971, 973, 992, 1048, 1054, 1057, 1104, 1151, 1158, 1201, 1216, 1241, 1246, 1262, 1306, 1323, 1336, 1371, 1376, 1400, 1401, 1420, 1430, 1462, 1487, 1490, 1495, 1502, 1509, 1513, 1522, 1533, 1622, 1655, 1670, 3027, 3028, 3029, 3034, 3103, 3104, 3109, 3111, 3116, 3119, 3129, 3182, 3200, 3223, 3258, 3835
Zero-point energy: 690 kJ/mol
Entropy at 298.15 K (vibrations below 60 cm^-1 counted as 60): 491.1 J/(mol K)
Rotational constants (GHz): 1.539, 0.295, 0.266